Electron affinities of radicals, calculated (gas phase, 298.15 K, ±2 kJ/mol):

| radical | anion | electron affinity (kJ/mol) |
| --- | --- | --- |
| CCCN=CCC[NH] | CCCN=CCC[NH-] | 91.0 |
| CCc1ncc([S])cn1 | CCc1ncc([S-])cn1 | 267.9 |